**Bond dissociation enthalpy by substituent (calculated, gas phase, 298.15 K, from a machine-learned potential, ±2 kJ/mol)**

substituent: molecule, product, bond dissociation enthalpy (kJ/mol)
4-pyridyl: CC#CNC(=O)Nc1ccncc1, CC#C[N]C(=O)Nc1ccncc1 + [H], 375.0
cyclobutyl: CC#CNC(=O)NC1CCC1, CC#C[N]C(=O)NC1CCC1 + [H], 376.4
propargyl: C#CCNC(=O)NC#CC, C#CCNC(=O)[N]C#CC + [H], 376.5
methoxy: CC#CNC(=O)NOC, CC#C[N]C(=O)NOC + [H], 376.9
H: CC#CNC(N)=O, CC#C[N]C(N)=O + [H], 379.4
nitro: CC#CNC(=O)N[N+](=O)[O-], CC#C[N]C(=O)N[N+](=O)[O-] + [H], 392.2